**Conformers, computed (gas phase, atoms numbered as in the SMILES, hydrogens last, machine-learned potential, ±0.1 kcal/mol)**

CS[C@@H]1CCC[C@H](SC)N1:

conformer: shape | relative energy (kcal/mol)
1: C1-S2-C3-C4 -173°; C6-C7-S8-C9 173°; S2 on C3 equatorial; S8 on C7 equatorial | 0.00
2: C1-S2-C3-C4 60°; C6-C7-S8-C9 -60°; S2 on C3 equatorial; S8 on C7 equatorial | 0.07
3: C1-S2-C3-C4 60°; C6-C7-S8-C9 169°; S2 on C3 equatorial; S8 on C7 equatorial | 1.44
4: C1-S2-C3-C4 -81°; C6-C7-S8-C9 -61°; S2 on C3 equatorial; S8 on C7 equatorial | 1.45
5: C1-S2-C3-C4 67°; C6-C7-S8-C9 172°; S2 on C3 equatorial; S8 on C7 equatorial | 2.88

CS[C@@H]1CCC[C@@H](c2ccccc2)N1:

1: C1-S2-C3-C4 -177°; C6-C7-C8-C9 52°; S2 on C3 axial; C8 on C7 equatorial | 0.00
2: C1-S2-C3-C4 60°; C6-C7-C8-C9 -45°; S2 on C3 equatorial; C8 on C7 axial | 0.14
3: C1-S2-C3-C4 -79°; C6-C7-C8-C9 -46°; S2 on C3 equatorial; C8 on C7 axial | 1.51
4: C1-S2-C3-C4 -166°; C6-C7-C8-C9 -13°; S2 on C3 equatorial; C8 on C7 axial | 1.98
5: C1-S2-C3-C4 -52°; C6-C7-C8-C9 0°; S2 on C3 axial; C8 on C7 equatorial | 2.34

CS[C@@H]1CCC[C@H](c2ccccc2)N1:

1: C1-S2-C3-C4 60°; C6-C7-C8-C9 103°; S2 on C3 equatorial; C8 on C7 equatorial | 0.00
2: C1-S2-C3-C4 -81°; C6-C7-C8-C9 101°; S2 on C3 equatorial; C8 on C7 equatorial | 1.44
3: C1-S2-C3-C4 -170°; C6-C7-C8-C9 102°; S2 on C3 equatorial; C8 on C7 equatorial | 1.51

Cl[C@@H]1CCC[C@@H](Br)N1:

1: Cl1 on C2 equatorial; Br7 on C6 axial | 0.00
2: Cl1 on C2 equatorial; Br7 on C6 axial | 6.73

Cl[C@@H]1CCC[C@H](Br)N1:

1: Cl1 on C2 axial; Br7 on C6 axial | 0.00
2: differs in other angles | 4.95
3: Cl1 on C2 equatorial; Br7 on C6 equatorial | 5.72
4: Cl1 on C2 equatorial; Br7 on C6 equatorial | 6.95

Cl[C@@H]1CCC[C@H](Cc2ccccc2)N1:

1: C5-C6-C7-C8 -64°; C6-C7-C8-C9 93°; Cl1 on C2 equatorial; C7 on C6 equatorial | 0.00
2: C5-C6-C7-C8 63°; C6-C7-C8-C9 74°; Cl1 on C2 equatorial; C7 on C6 equatorial | 0.47
3: C5-C6-C7-C8 164°; C6-C7-C8-C9 84°; Cl1 on C2 equatorial; C7 on C6 equatorial | 1.43
4: C5-C6-C7-C8 66°; C6-C7-C8-C9 75°; Cl1 on C2 axial; C7 on C6 axial | 3.22